## Calculated bond lengths and angles (gas phase, atoms numbered as in the SMILES, hydrogens last)

### CS[C@@]1(C(F)F)CCC[C@@H](CCC[C@]2(C)c3nnoc3C[C@@H]2S)C1

| bond | length (Å) |
| --- | --- |
| C1-S2 | 1.804 |
| S2-C3 | 1.825 |
| C3-C4 | 1.524 |
| C4-F5 | 1.368 |
| C4-F6 | 1.353 |
| C3-C7 | 1.537 |
| C7-C8 | 1.528 |
| C8-C9 | 1.524 |
| C9-C10 | 1.525 |
| C10-C11 | 1.529 |
| C11-C12 | 1.530 |
| C12-C13 | 1.524 |
| C13-C14 | 1.533 |
| C14-C15 | 1.524 |
| C14-C16 | 1.499 |
| C16:N17 | 1.371 |
| N17:N18 | 1.245 |
| N18:O19 | 1.521 |
| O19:C20 | 1.311 |
| C20-C21 | 1.488 |
| C21-C22 | 1.555 |
| C22-S23 | 1.810 |
| C10-C24 | 1.530 |
| C24-C3 | 1.531 |
| C22-C14 | 1.580 |
| C20:C16 | 1.348 |

| angle | value (degrees) |
| --- | --- |
| C1-S2-C3 | 104.6 |
| S2-C3-C4 | 110.8 |
| S2-C3-C7 | 104.9 |
| S2-C3-C24 | 111.7 |
| C4-C3-C7 | 109.3 |
| C4-C3-C24 | 109.9 |
| C7-C3-C24 | 110.1 |
| C3-C4-F5 | 110.9 |
| C3-C4-F6 | 111.6 |
| F5-C4-F6 | 107.0 |
| C3-C7-C8 | 112.9 |
| C7-C8-C9 | 111.2 |
| C8-C9-C10 | 111.3 |
| C9-C10-C11 | 111.4 |

### CS[C@@]1(C(F)F)CCC[C@H](CCC[C@@]2(C)c3nnoc3C[C@H]2S)C1

| bond | length (Å) |
| --- | --- |
| C1-S2 | 1.802 |
| S2-C3 | 1.825 |
| C3-C4 | 1.521 |
| C4-F5 | 1.354 |
| C4-F6 | 1.361 |
| C3-C7 | 1.530 |
| C7-C8 | 1.523 |
| C8-C9 | 1.524 |
| C9-C10 | 1.525 |
| C10-C11 | 1.527 |
| C11-C12 | 1.528 |
| C12-C13 | 1.526 |
| C13-C14 | 1.529 |
| C14-C15 | 1.534 |
| C14-C16 | 1.500 |
| C16:N17 | 1.370 |
| N17:N18 | 1.248 |
| N18:O19 | 1.512 |
| O19:C20 | 1.312 |
| C20-C21 | 1.486 |
| C21-C22 | 1.561 |
| C22-S23 | 1.826 |
| C10-C24 | 1.527 |
| C24-C3 | 1.536 |
| C22-C14 | 1.581 |
| C20:C16 | 1.347 |

| angle | value (degrees) |
| --- | --- |
| C1-S2-C3 | 104.2 |
| S2-C3-C4 | 110.7 |
| S2-C3-C7 | 113.8 |
| S2-C3-C24 | 106.0 |
| C4-C3-C7 | 108.3 |
| C4-C3-C24 | 107.6 |
| C7-C3-C24 | 110.2 |
| C3-C4-F5 | 111.9 |
| C3-C4-F6 | 111.4 |
| F5-C4-F6 | 106.9 |
| C3-C7-C8 | 112.5 |
| C7-C8-C9 | 110.9 |
| C8-C9-C10 | 111.4 |
| C9-C10-C11 | 111.2 |

### CS[C@@]1(C(N)=O)[C@@H](C)[C@@H](C=O)[C@@](Br)([N+](=O)[O-])C[C@]1(Br)OC(F)(F)F

| bond | length (Å) |
| --- | --- |
| C1-S2 | 1.804 |
| S2-C3 | 1.825 |
| C3-C4 | 1.558 |
| C4-N5 | 1.346 |
| C4=O6 | 1.220 |
| C3-C7 | 1.567 |
| C7-C8 | 1.531 |
| C7-C9 | 1.543 |
| C9-C10 | 1.521 |
| C10=O11 | 1.205 |
| C9-C12 | 1.518 |
| C12-Br13 | 1.960 |
| C12-N14 | 1.531 |
| N14=O15 | 1.221 |
| N14-O16 | 1.213 |
| C12-C17 | 1.518 |
| C17-C18 | 1.536 |
| C18-Br19 | 1.968 |
| C18-O20 | 1.422 |
| O20-C21 | 1.354 |
| C21-F22 | 1.330 |
| C21-F23 | 1.322 |
| C21-F24 | 1.328 |
| C18-C3 | 1.561 |

| angle | value (degrees) |
| --- | --- |
| C1-S2-C3 | 104.7 |
| S2-C3-C4 | 111.2 |
| S2-C3-C7 | 105.9 |
| S2-C3-C18 | 113.9 |
| C4-C3-C7 | 105.0 |
| C4-C3-C18 | 108.1 |
| C7-C3-C18 | 112.3 |
| C3-C4-N5 | 115.8 |
| C3-C4-O6 | 121.9 |
| N5-C4-O6 | 122.1 |
| C3-C7-C8 | 116.1 |
| C3-C7-C9 | 109.8 |
| C8-C7-C9 | 114.5 |
| C7-C9-C10 | 111.8 |

### CS[C@@]1(C(N)=O)[C@@H](C)[C@H](C=O)[C@@](Br)([N+](=O)[O-])C[C@@]1(Br)OC(F)(F)F

| bond | length (Å) |
| --- | --- |
| C1-S2 | 1.807 |
| S2-C3 | 1.828 |
| C3-C4 | 1.545 |
| C4-N5 | 1.344 |
| C4=O6 | 1.221 |
| C3-C7 | 1.576 |
| C7-C8 | 1.531 |
| C7-C9 | 1.548 |
| C9-C10 | 1.534 |
| C10=O11 | 1.206 |
| C9-C12 | 1.520 |
| C12-Br13 | 1.959 |
| C12-N14 | 1.545 |
| N14=O15 | 1.215 |
| N14-O16 | 1.217 |
| C12-C17 | 1.517 |
| C17-C18 | 1.534 |
| C18-Br19 | 1.966 |
| C18-O20 | 1.416 |
| O20-C21 | 1.355 |
| C21-F22 | 1.320 |
| C21-F23 | 1.327 |
| C21-F24 | 1.330 |
| C18-C3 | 1.558 |

| angle | value (degrees) |
| --- | --- |
| C1-S2-C3 | 106.7 |
| S2-C3-C4 | 112.0 |
| S2-C3-C7 | 104.8 |
| S2-C3-C18 | 113.5 |
| C4-C3-C7 | 105.0 |
| C4-C3-C18 | 111.0 |
| C7-C3-C18 | 110.0 |
| C3-C4-N5 | 116.0 |
| C3-C4-O6 | 121.7 |
| N5-C4-O6 | 122.2 |
| C3-C7-C8 | 116.1 |
| C3-C7-C9 | 111.5 |
| C8-C7-C9 | 112.6 |
| C7-C9-C10 | 110.4 |